Calculated geometry of C=CO[C@@H](/C=C/CC#N)[C@H]1CO1, C9H11NO2 (isolated molecules, Å, at the energy minimum)

Rotational constants (GHz): 1.265, 0.565, 0.441

23
C=CO[C@@H](/C=C/CC#N)[C@H]1CO1
C -0.3887 -1.0416 0.9989
H 2.7864 1.8700 1.9653
H 1.3596 0.6959 -1.1028
C 0.9570 1.9912 1.0016
C -0.1387 -3.4902 0.7317
H -2.5720 1.2801 -2.6757
C 2.1299 1.4086 1.2456
H 0.6445 2.8882 1.5163
C 0.3211 0.5657 -0.7783
O -0.0067 1.6007 0.1269
H -0.7069 -0.2111 1.6156
H 0.4772 -1.6323 -0.8177
N 0.2237 -4.3258 0.0204
H -0.5032 -0.1330 -2.6775
H -1.6397 -2.5650 1.8356
H 2.4545 0.4977 0.7688
C -0.5858 -2.4053 1.6028
O -0.5622 1.9791 -2.6349
H -0.0446 -2.4783 2.5476
C -1.7667 1.5294 -1.9976
C -0.5586 0.7118 -1.9982
C 0.1476 -0.8079 -0.1937
H -2.0278 2.0721 -1.1009